Calculated proton affinities (gas phase, 298.15 K, from a machine-learned potential, ±2 kJ/mol):

FCC1C=CNC=C1:

ion formed: atom, proton affinity (kJ/mol)
FCC1C=C[NH2+]C=C1: N, 871

N#CCC1C=CNC=C1:

N#CCC1C=C[NH2+]C=C1: N, 869
[NH+]#CCC1C=CNC=C1: N, 831

NCC1C=CNC=C1:

[NH3+]CC1C=CNC=C1: N, 963
NCC1C=C[NH2+]C=C1: N, 909

O=[N+]([O-])C1C=CNC=C1:

O=[N+]([O-])C1C=C[NH2+]C=C1: N, 810

OCCC1C=CNC=C1:

OCCC1C=C[NH2+]C=C1: N, 908

C1=CC(C2CO2)C=CO1:

C1=CC(C2C[OH+]2)C=CO1: O, 824
C1=CC(C2CO2)C=C[OH+]1: O, 743

C1=COC=CC1:

C1=C[OH+]C=CC1: O, 749

C=C(C)C1C=COC=C1:

C=C(C)C1C=C[OH+]C=C1: O, 749